## Calculated conformers (gas phase, atoms numbered as in the SMILES, hydrogens last, from a machine-learned potential, ±0.1 kcal/mol)

### Fc1ccc([C@H]2CC[C@@H]2C(F)F)cc1

conformer	shape	ΔE (kcal/mol)
1	C4-C5-C6-C7 131°; C8-C9-C10-F11 67°	0.00
2	C4-C5-C6-C7 -134°; C8-C9-C10-F11 66°	0.48
3	C4-C5-C6-C7 158°; C8-C9-C10-F11 -168°	1.60

### Fc1ccc([C@H]2CC[C@H]2C2CC2)cc1

conformer	shape	ΔE (kcal/mol)
1	C4-C5-C6-C7 167°; C8-C9-C10-C11 -166°	0.00
2	C4-C5-C6-C7 15°; C8-C9-C10-C11 -159°	0.09
3	C4-C5-C6-C7 -171°; C8-C9-C10-C11 -52°	0.65
4	C4-C5-C6-C7 169°; C8-C9-C10-C11 30°	0.92
5	C4-C5-C6-C7 175°; C8-C9-C10-C11 -39°	0.97

### Fc1ccc([C@H]2CC[C@@H]2C2CC2)cc1

conformer	shape	ΔE (kcal/mol)
1	C4-C5-C6-C7 131°; C8-C9-C10-C11 95°	0.00
2	C4-C5-C6-C7 -159°; C8-C9-C10-C11 84°	0.31
3	C4-C5-C6-C7 -51°; C8-C9-C10-C11 -36°	0.52
4	C4-C5-C6-C7 -54°; C8-C9-C10-C11 -142°	0.57
5	C4-C5-C6-C7 -125°; C8-C9-C10-C11 34°	1.17

### Fc1ccc([C@H]2CC[C@H]2C2CCC2)cc1

conformer	shape	ΔE (kcal/mol)
1	C4-C5-C6-C7 -15°; C8-C9-C10-C11 178°	0.00
2	C4-C5-C6-C7 10°; C8-C9-C10-C11 38°	0.88
3	C4-C5-C6-C7 168°; C8-C9-C10-C11 41°	1.14
4	C4-C5-C6-C7 174°; C8-C9-C10-C11 33°	2.60
5	C4-C5-C6-C7 2°; C8-C9-C10-C11 172°	3.14

### Fc1ccc([C@H]2CC[C@H]2Cc2ccccc2)cc1

conformer	shape	ΔE (kcal/mol)
1	C4-C5-C6-C7 173°; C8-C9-C10-C11 176°; C9-C10-C11-C12 -123°	0.00
2	C4-C5-C6-C7 150°; C8-C9-C10-C11 176°; C9-C10-C11-C12 -117°	0.36
3	C4-C5-C6-C7 -168°; C8-C9-C10-C11 -73°; C9-C10-C11-C12 -77°	0.69
4	C4-C5-C6-C7 -18°; C8-C9-C10-C11 -73°; C9-C10-C11-C12 -76°	0.77

### Fc1ccc([C@H]2CC[C@@H]2Cc2ccccc2)cc1

conformer	shape	ΔE (kcal/mol)
1	C4-C5-C6-C7 -47°; C8-C9-C10-C11 -161°; C9-C10-C11-C12 -63°	0.00
2	C4-C5-C6-C7 -115°; C8-C9-C10-C11 -175°; C9-C10-C11-C12 -85°	0.52
3	C4-C5-C6-C7 127°; C8-C9-C10-C11 -59°; C9-C10-C11-C12 87°	0.69
4	C4-C5-C6-C7 -53°; C8-C9-C10-C11 -53°; C9-C10-C11-C12 -90°	0.71
5	C4-C5-C6-C7 -51°; C8-C9-C10-C11 69°; C9-C10-C11-C12 -94°	0.81